# Isomers (computed, gas phase, 298.15 K)

## C6H13NO3S (±2 kJ/mol)

isomer,enthalpy above the lowest of these (kJ/mol)
CS(=O)(=O)C[C@@H](CN)[C@@H]1CO1,171
CN(/C=C/CO)CS(C)(=O)=O,161
CS(=O)(=O)C[C@@](N)(O)C1CC1,105
C[S@@](=O)CN(C=O)CCCO,95
C=CC[C@@](N)(O)CS(C)(=O)=O,84
COC(=O)C[C@@H](CN)[S@](C)=O,80
COC(S)(CNC(C)=O)OC,58
C[C@@H]1CC[C@H](S(N)(=O)=O)OC1,46
CS(=O)(=O)N1CCC(O)CC1,44
CCCNS(=O)(=O)CC(C)=O,44
C[C@@]1(S(N)(=O)=O)CCCOC1,41
CCCC(=O)NCS(C)(=O)=O,0

## C6H11F (±0.7 kJ/mol)

isomer,enthalpy above the lowest of these (kJ/mol)
CCC/C=C\CF,7
CCC/C=C/CF,0